A distorted molecule: computed positions (Å) and forces (eV/Å, ±0.009); atoms in the order of the SMILES, hydrogens last

# CS[C@@H](NCN)C(=O)O

Energy above the relaxed shape: 1.52 eV

19
positions, forces
C -0.96 -1.42 1.52 -0.27 0.16 -3.57
S -0.51 0.30 1.88 -0.04 -0.40 0.19
C -0.34 1.00 0.13 -2.90 -1.63 0.65
N 0.39 0.26 -0.77 3.69 -0.32 -0.36
C 1.80 -0.01 -0.35 0.39 1.86 -0.27
N 2.50 -0.72 -1.45 -0.30 0.55 0.41
C -1.84 0.98 -0.38 7.25 5.65 4.38
O -2.33 0.10 -0.88 -4.37 -6.89 -4.16
O -2.32 2.14 -0.06 -6.04 1.70 -1.09
H -0.12 -1.94 0.94 -1.18 0.81 0.44
H -1.97 -1.49 0.91 2.03 0.12 1.25
H -1.03 -1.99 2.39 -0.35 -0.51 1.72
H 0.02 1.97 0.33 0.42 1.04 -0.12
H -0.02 -0.59 -1.06 -0.88 -0.91 -0.23
H 1.89 -0.50 0.65 -0.21 -0.40 -0.95
H 2.23 1.02 -0.12 -0.42 -1.04 -0.44
H 3.45 -0.99 -1.18 -0.81 0.39 -0.25
H 2.52 -0.11 -2.30 0.12 -0.63 1.10
H -3.38 2.08 -0.37 3.88 0.47 1.29